A relaxed molecule, calculated positions (Å). Atoms in the order of the SMILES, hydrogens last

**FC(F)C1=CCC[C@@H]1[C@@H]1CO1**

atom x y z
F1 -1.777 -1.188 1.574
C2 -1.721 -1.297 0.215
F3 -2.679 -0.457 -0.274
C4 -0.385 -0.905 -0.295
C5 0.437 -1.726 -0.950
C6 1.677 -1.018 -1.414
C7 1.636 0.300 -0.619
C8 0.162 0.504 -0.215
C9 0.009 1.156 1.129
C10 -1.101 2.053 1.422
O11 0.208 2.572 1.150
H12 -1.998 -2.317 -0.049
H13 0.219 -2.762 -1.171
H14 2.587 -1.590 -1.234
H15 1.619 -0.843 -2.491
H16 2.032 1.148 -1.172
H17 2.231 0.190 0.290
H18 -0.359 1.133 -0.944
H19 0.475 0.632 1.958
H20 -1.436 2.171 2.444
H21 -1.837 2.244 0.651